Electron affinities of radicals (calculated, gas phase, 298.15 K, machine-learned potential, ±2 kJ/mol):

radical: anion; electron affinity (kJ/mol)
- CC(C)c1cccc([N]CN)c1: CC(C)c1cccc([N-]CN)c1; 172
- CC(C)c1cccc(NC[NH])c1: CC(C)c1cccc(NC[NH-])c1; 135
- [CH2]C(=O)c1cocc1C(N)=O: [CH2-]C(=O)c1cocc1C(N)=O; 262
- CC(=O)c1cocc1C([NH])=O: CC(=O)c1cocc1C([NH-])=O; 322
- CCC(Br)B([O])O: CCC(Br)B([O-])O; 325
- N=C([CH]C(N)=O)CCl: N=C([CH-]C(N)=O)CCl; 235
- [NH]C(=O)CC(=N)CCl: N=C(CCl)CC([NH-])=O; 323